## Geometry, computed (gas phase, Å, at the energy minimum)

35
C10H19N3O3
C 0.790 -0.272 1.840
H -2.052 -0.383 -0.655
C 0.578 -1.100 -0.889
H -2.742 1.083 0.052
C -1.870 0.668 -0.456
C 0.370 -2.380 2.804
H 0.993 1.941 -4.012
H -0.747 2.175 -4.245
H 0.129 3.181 -3.093
H -1.653 2.519 -1.540
H 1.037 0.133 2.826
O 1.074 -1.635 1.812
H 1.864 -3.923 2.823
H -0.703 -2.265 2.643
O -0.582 -0.028 1.572
C 0.791 -3.822 2.676
C -0.640 0.812 0.407
H -0.259 0.173 -2.852
H 1.072 2.115 -1.132
H 0.325 2.336 1.342
H -1.304 2.526 1.246
N 1.538 0.382 0.774
C -1.592 1.452 -1.754
H 0.538 -4.199 1.687
H 2.399 -0.122 0.595
H -2.366 1.222 -2.489
O -0.365 -1.826 -1.061
N 0.930 1.170 -1.477
H 1.605 -1.425 -1.143
C 0.056 2.175 -3.510
C -0.224 1.171 -2.409
N -0.483 2.208 0.748
H 0.615 -1.980 3.793
H 0.279 -4.429 3.421
C 0.600 0.343 -0.345

Structure: CCO[C@H]1N[C@]2(C=O)N[C@H](C)CC[C@@]2(N)O1

39
C12H22N2O3
H 1.630 3.465 1.478
H 0.517 2.189 2.990
H 0.808 -0.809 2.790
N -1.491 -0.258 -2.949
C 0.900 1.975 -1.476
H 1.095 0.272 -0.200
C -1.234 -0.009 0.776
H 1.964 1.962 -1.725
C -0.432 0.665 1.919
H 1.148 3.943 -0.684
O -2.598 0.000 1.098
H 0.740 -0.154 -1.827
C 1.177 2.592 1.005
H -2.015 -0.798 -3.613
C 0.110 2.088 1.980
H 0.403 -4.254 -1.254
N 0.540 -0.459 1.878
C 1.265 -3.904 -0.689
C -0.454 -1.287 1.164
H 1.866 -3.265 -1.333
C -1.814 -0.390 -1.641
O 0.033 -2.039 0.100
H -1.460 1.444 -0.727
H 1.865 -4.765 -0.397
C -0.996 0.453 -0.665
C 0.815 -3.140 0.532
H -0.752 2.761 1.946
H -3.034 -0.488 0.380
H -0.667 0.226 -3.247
H -0.402 3.247 -0.307
H -1.105 0.570 2.777
H -1.050 -1.919 1.834
H 0.213 -3.775 1.192
H 0.371 2.283 -2.383
H 1.975 1.853 0.912
O -2.764 -1.085 -1.303
C 0.492 0.571 -1.052
C 0.664 3.013 -0.381
H 1.675 -2.775 1.101

Structure: CCO[C@H]1N[C@H]2CCCCC[C@@H](C(N)=O)[C@]21O

39
C12H22N2O3
O -2.816 0.416 1.110
H -0.020 -2.195 -2.247
H 0.212 0.265 -2.942
H -1.381 -1.968 1.694
H 1.492 4.155 0.212
H 2.442 -2.805 -0.543
O -1.557 -1.081 -0.811
H 0.417 0.475 1.393
H -0.508 -3.280 0.022
H -0.620 1.964 2.708
H 0.938 -2.959 2.418
N 0.580 0.586 -2.054
H -0.885 3.623 -1.641
C 0.538 -3.299 0.334
C 0.797 -0.574 -1.137
N -1.534 1.584 2.555
O -0.119 2.167 -0.403
C -0.516 -0.236 -0.382
C 0.066 3.347 -1.171
C 1.426 -3.030 -0.882
H 0.795 3.149 -1.960
H 1.655 -1.798 -2.625
C -0.511 1.080 -1.193
H 0.742 -4.316 0.672
H 1.670 -0.364 -0.515
H -0.183 4.618 0.544
C -0.446 -1.439 1.879
H 1.636 -1.744 1.391
C -1.708 0.667 1.572
H 1.497 -3.945 -1.473
C 0.940 -1.918 -1.806
C 0.737 -2.350 1.536
H -1.444 1.301 -1.721
H -0.422 -1.209 2.947
H 0.693 5.364 -0.797
C 0.546 4.437 -0.245
H -2.347 -0.752 -0.352
C -0.475 -0.098 1.133
H -2.326 2.161 2.780

Structure: CCO[C@H]1N[C@@H]2CCCCC[C@H](C(N)=O)[C@]21O

39
C12H22N2O3
H -3.839 -1.068 -0.292
C 0.194 0.807 -1.431
H -1.729 1.013 -2.339
H 3.236 2.772 0.260
H -0.549 -3.797 1.123
C 2.093 1.355 1.336
H -1.718 -1.568 -1.413
H -4.055 0.775 1.406
C -3.648 -0.198 1.677
C -3.071 -0.886 0.467
C -0.037 -1.845 1.386
C 0.738 -0.739 0.665
O -2.067 -0.032 -0.079
C 2.353 2.164 0.058
C 1.410 1.278 -2.178
H 0.334 -3.092 -0.210
H 1.630 0.601 -3.005
H 2.920 0.344 -0.971
N -0.999 0.329 -2.182
C -1.292 -0.613 -1.096
H 0.737 0.236 2.537
H 1.758 -1.124 0.559
H 2.941 0.678 1.485
H 1.211 2.262 -2.611
C 2.609 1.359 -1.230
N -0.118 -3.005 0.684
H -2.632 -1.844 0.751
H 3.443 1.803 -1.774
H -2.872 -0.065 2.429
C 0.803 0.542 1.494
H 1.539 2.876 -0.102
H -0.081 1.156 1.315
H 2.126 2.060 2.169
C 0.227 -0.585 -0.763
O -0.540 -1.715 2.487
O 0.912 -1.543 -1.567
H -0.096 1.545 -0.683
H -4.447 -0.802 2.104
H 0.577 -1.436 -2.465

Structure: CCO[C@H]1N[C@@H]2CCCCC[C@@H](C(N)=O)[C@]21O

37
C11H20F2N2OS
C -2.475 -1.507 1.258
H 1.127 -2.395 -2.172
H 1.265 1.731 0.004
H -1.279 -0.750 2.875
H 0.037 -4.029 2.432
C -0.293 -0.148 1.024
H 0.283 4.694 -2.772
H 1.675 -2.229 1.624
H -3.456 -1.434 1.724
H -0.267 -2.418 3.019
H 0.487 0.220 1.701
C -0.056 3.647 -0.928
F 2.734 -1.293 -2.573
H -0.584 5.629 -1.547
C -0.249 -3.026 2.119
N 0.928 0.274 -1.498
H -0.507 -1.701 -0.435
H -2.094 0.476 1.945
H 0.890 3.944 -0.461
C 0.285 -1.339 0.230
N -0.638 0.974 0.143
C 1.927 -1.878 -1.644
H 2.275 -0.533 -0.046
H -1.373 0.682 -0.496
F 2.699 -2.797 -1.008
C 0.757 -2.508 1.097
O 0.112 2.384 -1.563
H 1.018 -3.336 0.441
C -0.468 4.640 -1.986
H -0.810 3.566 -0.144
H -1.415 4.345 -2.434
C 1.418 -0.824 -0.677
S -1.933 -3.236 1.501
H -2.606 -1.335 0.189
C -1.546 -0.463 1.860
C 0.474 1.372 -0.681
H 1.656 0.599 -2.121

Structure: CCO[C@H]1N[C@H]2CCSCC[C@@H]2[C@@H](C(F)F)N1

37
C11H20F2N2OS
S 2.451 -2.015 2.739
H 1.559 3.468 -1.149
H 0.708 -2.539 0.651
C 1.574 2.789 -0.299
H 1.133 0.985 1.464
C -0.039 -0.525 0.476
H -0.729 0.219 -2.662
H 1.667 1.054 -1.478
F 0.807 3.336 0.686
C 0.093 -1.843 1.226
C 1.054 1.412 -0.645
N -0.433 -0.810 -0.900
H 3.040 0.299 2.497
H -5.198 -0.857 -2.018
H -4.611 -0.250 -0.464
C 3.129 -0.588 1.868
H 2.496 -1.210 -0.102
H -2.776 -1.399 -1.696
N -0.294 1.608 -1.150
O -2.276 0.569 -1.355
C -0.910 0.368 -1.591
H -4.836 0.863 -1.817
H 3.261 0.364 -0.018
C -4.525 -0.144 -1.544
H 0.253 -2.494 3.279
H -3.008 -0.303 -3.070
H 0.319 -1.256 -1.411
F 2.842 2.726 0.188
C 0.672 -1.722 2.635
H -0.888 2.017 -0.439
C 2.550 -0.291 0.488
H 0.427 -0.761 3.091
H 4.191 -0.822 1.786
H -0.879 0.019 0.915
H -0.907 -2.279 1.271
C -3.105 -0.399 -1.983
C 1.187 0.414 0.532

Structure: CCO[C@H]1N[C@@H](C(F)F)[C@@H]2CCSCC[C@@H]2N1